# Computed bond lengths and angles (gas phase, atoms numbered as in the SMILES, hydrogens last)

## CC(=O)OC(=O)/C=C/[C@H](O)C(C)C

bond: length (Å)
C1-C2: 1.497
C2=O3: 1.191
C2-O4: 1.396
O4-C5: 1.368
C5=O6: 1.202
C5-C7: 1.470
C7=C8: 1.335
C8-C9: 1.498
C9-O10: 1.417
C9-C11: 1.534
C11-C12: 1.524
C11-C13: 1.523
C1-H14: 1.086
C1-H15: 1.085
C1-H16: 1.086
C7-H17: 1.080
C8-H18: 1.084
C9-H19: 1.098
O10-H20: 0.959
C11-H21: 1.094
C12-H22: 1.089
C12-H23: 1.089
C12-H24: 1.089
C13-H25: 1.089
C13-H26: 1.090
C13-H27: 1.089

angle: value (degrees)
C1-C2-O3: 125.2
C1-C2-O4: 117.8
O3-C2-O4: 116.8
C2-O4-C5: 122.2
O4-C5-O6: 123.7
O4-C5-C7: 112.2
O6-C5-C7: 124.1
C5-C7-C8: 123.8
C7-C8-C9: 124.4
C8-C9-O10: 112.9
C8-C9-C11: 111.3
O10-C9-C11: 107.9
C9-C11-C12: 111.7
C9-C11-C13: 110.3

## CC(=O)OC(=O)/C=C\[C@H](O)C(C)C

bond: length (Å)
C1-C2: 1.494
C2=O3: 1.190
C2-O4: 1.394
O4-C5: 1.378
C5=O6: 1.201
C5-C7: 1.470
C7=C8: 1.339
C8-C9: 1.512
C9-O10: 1.419
C9-C11: 1.522
C11-C12: 1.525
C11-C13: 1.522
C1-H14: 1.084
C1-H15: 1.089
C1-H16: 1.088
C7-H17: 1.080
C8-H18: 1.084
C9-H19: 1.096
O10-H20: 0.963
C11-H21: 1.095
C12-H22: 1.090
C12-H23: 1.089
C12-H24: 1.092
C13-H25: 1.086
C13-H26: 1.092
C13-H27: 1.090

angle: value (degrees)
C1-C2-O3: 127.4
C1-C2-O4: 109.8
O3-C2-O4: 122.7
C2-O4-C5: 119.3
O4-C5-O6: 122.7
O4-C5-C7: 110.4
O6-C5-C7: 126.8
C5-C7-C8: 122.6
C7-C8-C9: 125.9
C8-C9-O10: 109.7
C8-C9-C11: 111.5
O10-C9-C11: 108.6
C9-C11-C12: 110.3
C9-C11-C13: 110.7

## CC(=O)OC(=O)/C=C/[C@H](O)C(F)(F)F

bond: length (Å)
C1-C2: 1.497
C2=O3: 1.189
C2-O4: 1.404
O4-C5: 1.361
C5=O6: 1.201
C5-C7: 1.478
C7=C8: 1.331
C8-C9: 1.493
C9-O10: 1.400
C9-C11: 1.527
C11-F12: 1.327
C11-F13: 1.341
C11-F14: 1.335
C1-H15: 1.086
C1-H16: 1.087
C1-H17: 1.085
C7-H18: 1.078
C8-H19: 1.083
C9-H20: 1.096
O10-H21: 0.960

angle: value (degrees)
C1-C2-O3: 125.7
C1-C2-O4: 117.0
O3-C2-O4: 117.1
C2-O4-C5: 121.1
O4-C5-O6: 124.2
O4-C5-C7: 109.9
O6-C5-C7: 125.9
C5-C7-C8: 119.2
C7-C8-C9: 123.2
C8-C9-O10: 110.1
C8-C9-C11: 110.4
O10-C9-C11: 110.2
C9-C11-F12: 112.7
C9-C11-F13: 109.8

## CC(=O)OC(=O)/C=C\[C@H](O)C(F)(F)F

bond: length (Å)
C1-C2: 1.493
C2=O3: 1.188
C2-O4: 1.400
O4-C5: 1.371
C5=O6: 1.202
C5-C7: 1.472
C7=C8: 1.337
C8-C9: 1.511
C9-O10: 1.403
C9-C11: 1.517
C11-F12: 1.327
C11-F13: 1.342
C11-F14: 1.334
C1-H15: 1.088
C1-H16: 1.084
C1-H17: 1.089
C7-H18: 1.080
C8-H19: 1.082
C9-H20: 1.093
O10-H21: 0.964

angle: value (degrees)
C1-C2-O3: 127.8
C1-C2-O4: 109.7
O3-C2-O4: 122.5
C2-O4-C5: 119.4
O4-C5-O6: 123.1
O4-C5-C7: 110.3
O6-C5-C7: 126.5
C5-C7-C8: 122.9
C7-C8-C9: 124.7
C8-C9-O10: 112.9
C8-C9-C11: 109.9
O10-C9-C11: 106.7
C9-C11-F12: 111.7
C9-C11-F13: 109.6

## CC(=O)OC(=O)/C=C/[C@H](O)C1CCC1

bond: length (Å)
C1-C2: 1.496
C2=O3: 1.199
C2-O4: 1.363
O4-C5: 1.405
C5=O6: 1.193
C5-C7: 1.471
C7=C8: 1.334
C8-C9: 1.490
C9-O10: 1.417
C9-C11: 1.517
C11-C12: 1.547
C12-C13: 1.545
C13-C14: 1.544
C14-C11: 1.544
C1-H15: 1.088
C1-H16: 1.088
C1-H17: 1.084
C7-H18: 1.078
C8-H19: 1.084
C9-H20: 1.100
O10-H21: 0.960
C11-H22: 1.091
C12-H23: 1.088
C12-H24: 1.092
C13-H25: 1.088
C13-H26: 1.087
C14-H27: 1.091
C14-H28: 1.087

angle: value (degrees)
C1-C2-O3: 126.4
C1-C2-O4: 110.5
O3-C2-O4: 123.1
C2-O4-C5: 117.9
O4-C5-O6: 118.2
O4-C5-C7: 114.7
O6-C5-C7: 126.9
C5-C7-C8: 119.3
C7-C8-C9: 124.4
C8-C9-O10: 109.0
C8-C9-C11: 110.3
O10-C9-C11: 111.5
C9-C11-C12: 117.9
C9-C11-C14: 118.6

## CC(=O)OC(=O)/C=C\[C@H](O)C1CCC1

bond: length (Å)
C1-C2: 1.494
C2=O3: 1.189
C2-O4: 1.394
O4-C5: 1.378
C5=O6: 1.201
C5-C7: 1.470
C7=C8: 1.339
C8-C9: 1.513
C9-O10: 1.419
C9-C11: 1.511
C11-C12: 1.543
C12-C13: 1.545
C13-C14: 1.545
C14-C11: 1.548
C1-H15: 1.084
C1-H16: 1.089
C1-H17: 1.088
C7-H18: 1.080
C8-H19: 1.085
C9-H20: 1.095
O10-H21: 0.964
C11-H22: 1.093
C12-H23: 1.088
C12-H24: 1.088
C13-H25: 1.087
C13-H26: 1.089
C14-H27: 1.088
C14-H28: 1.088

angle: value (degrees)
C1-C2-O3: 127.4
C1-C2-O4: 109.9
O3-C2-O4: 122.7
C2-O4-C5: 119.3
O4-C5-O6: 122.6
O4-C5-C7: 110.3
O6-C5-C7: 127.0
C5-C7-C8: 122.7
C7-C8-C9: 126.1
C8-C9-O10: 110.6
C8-C9-C11: 110.4
O10-C9-C11: 108.6
C9-C11-C12: 118.8
C9-C11-C14: 118.9